A relaxed molecule: calculated positions (Å); atoms in the order of the SMILES, hydrogens last

CC(=O)[C@H](C#N)CC1CC1

21
CC(=O)[C@H](C#N)CC1CC1
C 2.28 -0.68 0.54
C 0.98 -1.39 0.31
O 0.48 -2.13 1.13
C 0.21 -1.16 -1.00
C 1.00 -0.44 -2.01
N 1.62 0.15 -2.79
C -1.11 -0.43 -0.72
C -0.91 0.96 -0.18
C -0.72 1.16 1.30
C -2.00 1.58 0.64
H 2.13 0.39 0.41
H 3.00 -0.99 -0.22
H 2.65 -0.90 1.53
H -0.01 -2.15 -1.40
H -1.66 -1.04 0.01
H -1.70 -0.40 -1.64
H -0.37 1.63 -0.83
H -0.74 0.29 1.93
H -0.04 1.94 1.62
H -2.20 2.63 0.52
H -2.88 0.98 0.84

Double bond: C2=O3
Triple bond: C5#N6